## Isomers (calculated, gas phase, 298.15 K)

### C7H9NO5 (±1 kJ/mol)

isomer: ΔH relative to the lowest isomer listed (kJ/mol)
- COC(=O)CC(=O)/N=C\CC(=O)O: 0.0
- COC(=O)CC(=O)/N=C/CC(=O)O: 1.7

### C10H12ClN5O2 (±3 kJ/mol)

- O=C(Nc1cncnn1)N[C@]12CC[C@@]1(Cl)COC2: 0.0
- N#C[C@H]1[C@H](Cl)CC[C@H]1/C=C/[C@H](O)Oc1nn[nH]n1: 77.9
- CN(CCl)c1c(O/C=N\O)ccc(C#N)c1NN: 212.3

### C6H13NO2 (±0.8 kJ/mol)

- CN[C@H]1CCCO[C@H]1O: 0.0
- CN[C@H]1CCCO[C@@H]1O: 8.4

### C5H7NO2 (±0.8 kJ/mol)

- O=C/C=N/C[C@H]1CO1: 0.0
- O=C/C=N\C[C@H]1CO1: 18.9